## Geometry (calculated, gas phase, Å, at the energy minimum)

36
C9H16N5O3PS2
H 1.6582 -2.4992 2.0991
H -1.0520 -2.3897 -0.2412
H 2.0704 -0.4146 0.9038
H -2.1954 1.9774 -0.8531
H -3.0213 -0.6317 -1.0205
H -1.3123 2.2782 2.3112
N 2.0564 2.6832 -1.6965
O 2.9031 -0.7411 -2.5711
N -3.3219 -0.8097 -0.0815
O 0.7852 0.4807 -3.0530
H 2.7708 -1.7338 -0.0398
S 1.7772 0.0212 -2.1311
C 0.9485 -0.9262 -0.8621
C -2.4816 -1.3370 0.8457
C -0.4178 -0.3640 -0.4240
H -0.7038 -2.2959 2.2393
C -1.1699 2.3347 -0.7435
H 0.7647 -1.8311 -1.4600
C 1.0845 -2.2966 1.1968
H 0.9668 -3.2451 0.6495
C -1.3972 1.2966 1.8439
O -2.8628 -1.7143 1.9358
H -4.3068 -0.8555 0.1085
P -0.2174 1.3031 0.4424
H -0.6762 2.3336 -1.7143
H -1.0063 -0.2011 -1.3299
C 2.4419 1.4788 -1.3395
N -0.1981 -1.7245 1.5746
N 3.3974 1.3616 -0.3701
C 1.8372 -1.3034 0.3194
H -2.4314 1.1467 1.5398
H -1.1962 3.3600 -0.3738
C -1.0294 -1.4959 0.4153
H -1.1114 0.5403 2.5700
N 3.7498 2.5262 0.0654
S 2.8972 3.6882 -0.7552

Structure: CP(C)[C@@H]1[C@H](C(N)=O)NCC[C@@H]1S(=O)(=O)c1nnsn1

37
C11H14N8O3S
N -0.2496 1.3444 -1.4653
C 4.9741 -0.8563 0.0729
N 1.1865 -0.8837 -0.5724
S 3.7952 -1.2273 -1.1793
C 2.3349 -1.5203 -0.2502
H 0.3312 2.5088 -3.0311
H 0.4996 1.0783 1.4370
C -1.8228 2.7892 -0.8984
N -4.4925 0.3542 2.4003
H 1.0588 -0.1502 -1.2597
H 4.6693 0.0482 0.5905
C -1.9048 -1.3456 -0.9813
C -2.8678 0.7227 1.0682
H -0.6541 0.4329 2.6143
N 2.2054 -2.3237 0.7804
N -1.2161 3.3005 -1.9677
H -1.8634 -2.4309 -1.0474
H 5.0218 -1.7050 0.7494
H -1.6451 -1.4039 1.1411
H -2.6447 3.3010 -0.4355
H 0.4768 -2.7380 1.9742
O -4.9432 1.0161 1.2657
O 3.5135 -0.0438 -1.9445
C -1.4427 0.6385 0.5995
C 0.2375 -1.3004 0.3195
C -1.2235 1.5588 -0.5768
H -2.9512 -1.0398 -0.9829
N -3.2581 0.1791 2.2836
N -3.8852 1.2298 0.4418
O 4.2071 -2.4253 -1.8379
C -0.5393 1.0952 1.7584
H -1.4305 -0.9317 -1.8681
C 0.8900 -2.1895 1.1450
N -0.2981 2.4016 -2.2550
H 5.9225 -0.7134 -0.4402
C -1.1967 -0.8810 0.2922
H -0.7948 2.1104 2.0599

Structure: C[C@@H](c1cnc(S(C)(=O)=O)[nH]1)[C@@](C)(c1cn[nH]n1)c1nnon1

23
C8H13NS
H 0.0335 1.2907 -1.9384
H 1.5682 0.6209 2.4222
C -1.5589 1.8037 0.1743
C -0.8308 -1.9359 2.3398
H 1.7059 0.0018 -3.3002
H 2.6764 -1.2066 -2.4635
H -2.3691 1.1162 -0.0709
H -1.3654 -2.8289 2.6155
H -1.7724 2.2377 1.1497
C 1.6961 -0.7363 -2.4982
C 0.0922 0.4962 -1.1899
H -1.5594 2.6027 -0.5667
H 0.5752 1.8020 0.4133
H -1.9092 -1.2319 0.6138
H 1.5233 -0.7334 -0.4757
C 0.7572 -0.0638 2.2366
N 1.4267 -0.0704 -1.2352
H -0.6866 -0.2418 -1.4466
C -1.0917 -1.0860 1.3042
C -0.2137 1.0824 0.1855
H 0.9509 -1.5012 -2.7551
C -0.1747 0.0081 1.2375
S 0.5262 -1.4265 3.2479

Structure: CNC[C@@H](C)c1ccsc1

41
C14H22FN3S
N -1.9819 -1.8066 3.2648
C 2.8293 0.1133 -0.5119
N -0.8795 0.2288 2.8452
H -1.0242 -1.4021 -3.1611
H 0.4752 -1.5489 -1.1977
H -1.5356 1.0314 -3.1306
C -2.1073 0.3493 -2.4958
H -3.0130 1.9727 -1.3891
H 0.7880 0.0132 -3.3229
H 0.6896 1.3090 -2.1726
C 0.2901 -1.8248 3.6001
H -3.0127 0.0945 -3.0480
H -1.1226 -0.6542 0.3768
H -1.9035 -1.6148 -1.6544
H 2.5813 1.2447 1.2429
H 2.7833 -0.8686 -2.4099
H 1.0659 -0.8057 1.1335
H -0.6194 2.0967 -0.8219
H 1.3180 -1.5142 3.6562
C -0.0188 -0.5975 -1.4271
H 0.0523 1.8999 2.0830
H -3.1442 0.4004 -0.6207
C -2.4702 1.0477 -1.1903
H 1.1069 0.8041 2.9361
H -1.5565 1.7730 0.6109
C -1.2360 1.3358 -0.3370
S -0.2462 -3.3713 4.0155
H 2.9876 0.8691 -2.4747
C -0.8125 -1.0953 3.2170
C -1.2905 -0.9100 -2.2234
C 0.9448 0.2538 -2.2690
F 4.1438 0.5940 -0.4488
C 1.9594 0.9707 0.3873
H 2.8705 -0.8942 -0.0924
C -0.4296 0.0566 -0.0914
N -1.8407 -3.0216 3.6735
C 2.4327 0.0706 -1.9797
C 0.2792 0.8437 2.2246
H -1.7651 0.4427 2.4140
H 1.6804 1.9018 -0.1113
C 0.7316 0.2125 0.9000

Structure: F[C@@H]1CC[C@@H]2CCCC[C@@H]2[C@H](CNc2csnn2)C1

41
C14H22FN3S
H 0.5425 -2.3079 -0.6908
C 0.9343 1.9701 1.6960
H 2.1271 -1.5768 -0.4943
H 1.7866 1.3016 1.8414
H -0.2691 0.0682 -1.3453
H -1.0558 1.6901 0.9055
C -0.9552 0.8436 2.8656
H 1.9530 0.8105 -1.9419
C -0.3261 1.1195 1.4957
H -0.2163 0.3191 3.4825
H 0.8366 2.5325 2.6263
H 0.6589 -0.7631 1.4025
C -0.0535 -0.2136 0.7684
H -2.8904 -1.8648 1.9591
C -1.3570 -1.0238 0.6996
C 1.6108 0.9492 -0.9159
H -2.6194 -0.1647 3.7953
C 1.0868 2.3640 -0.8061
N -0.1552 -2.8757 -5.2616
H -1.4483 -1.8865 -2.1619
F 1.7910 3.1815 -1.6966
H -1.1936 -1.9721 0.1863
S -1.6108 -2.7553 -4.4533
C 0.4583 -2.0636 -3.2779
C 1.1770 -1.4814 -1.0217
H -1.2799 -1.9036 2.6572
C 0.5550 -0.1255 -0.6477
H 2.4790 0.8124 -0.2648
H 2.3605 -1.9129 -2.7124
H -1.1512 1.7979 3.3587
N 0.8284 -2.4811 -4.5296
C 1.2310 2.9635 0.5772
H 0.0478 2.3917 -1.1428
C -2.2298 0.0182 2.7931
C -0.8956 -2.1515 -3.0454
H 2.2574 3.3234 0.6666
N 1.4440 -1.6014 -2.4413
C -1.9687 -1.2913 2.0674
H -2.9948 0.5831 2.2519
H 0.5777 3.8332 0.6617
H -2.0732 -0.4566 0.0932

Structure: F[C@@H]1CC[C@@H]2CCCC[C@H]2[C@H](CNc2csnn2)C1

24
C8H13ClO2
H 2.3087 1.7993 -2.6171
H -0.0872 1.3412 -3.1997
H 0.1286 -0.3558 -2.7308
H 2.4732 1.1040 -0.2180
C 1.8350 0.5381 -0.8929
H -2.4491 -0.2406 1.8887
O -1.9510 -2.5165 2.9362
H 2.5764 0.0865 -2.9840
C -0.4860 0.4692 1.3056
C 0.3497 0.9616 -1.0119
Cl -2.3138 0.6540 -0.7094
H 0.2373 2.0328 -0.8321
H -0.6537 1.5316 1.4870
C 1.9720 0.7848 -2.4111
C -1.0688 -1.8098 2.2027
H -1.6633 -3.4372 2.8965
C 0.4356 0.6699 -2.5240
H -1.3571 -0.0019 3.2284
H 1.9127 -0.5232 -0.6530
H 0.5520 0.2469 1.5614
H -0.5647 -0.8657 -0.3848
C -1.4079 -0.3459 2.1943
O -0.1318 -2.3235 1.6472
C -0.6467 0.2001 -0.1795

Structure: O=C(O)CC[C@@H](Cl)C1CCC1